# Conformers of O=C(Cc1ccco1)Oc1ccccc1, computed (isolated molecules, atoms numbered as in the SMILES, hydrogens last, from a machine-learned potential, ±0.004 eV)

conformer,shape,relative energy (eV)
1,O1-C2-C3-C4 125°; C2-C3-C4-C5 121°; O1-C2-O9-C10 -5°; C2-O9-C10-C11 118°,0.000
2,O1-C2-C3-C4 -19°; C2-C3-C4-C5 110°; O1-C2-O9-C10 0°; C2-O9-C10-C11 -125°,0.000
3,O1-C2-C3-C4 -110°; C2-C3-C4-C5 87°; O1-C2-O9-C10 5°; C2-O9-C10-C11 -121°,0.015
4,O1-C2-C3-C4 -105°; C2-C3-C4-C5 80°; O1-C2-O9-C10 6°; C2-O9-C10-C11 87°,0.020
5,O1-C2-C3-C4 -88°; C2-C3-C4-C5 103°; O1-C2-O9-C10 4°; C2-O9-C10-C11 -93°,0.021